**Geometry (calculated, gas phase, Å, at the energy minimum)**

30
C12H14ClNO2
H -0.37 2.93 2.01
H -0.28 -0.75 2.11
C 1.33 -2.02 0.05
N 1.44 -0.42 -1.80
H 1.13 -0.38 3.11
H -3.55 0.20 1.14
H 1.73 -2.96 0.44
H 0.50 2.65 -0.28
C -2.01 1.58 1.70
C -0.87 2.28 1.31
H 1.76 -2.45 -2.01
H 1.80 0.41 -1.35
C -0.46 1.02 -2.26
C 1.97 -1.67 -1.28
H 0.26 -2.16 -0.07
H -2.66 -0.10 -1.16
C 0.74 -1.04 2.35
C -0.39 2.11 0.02
O 2.36 -0.05 0.92
C -2.17 0.57 -0.47
O -0.47 -1.36 -2.57
H -1.24 1.03 -3.02
C -1.03 1.27 -0.89
C 0.16 -0.37 -2.26
Cl -2.61 1.76 3.31
C -2.66 0.73 0.81
H 0.28 1.78 -2.51
C 1.56 -0.95 1.10
H 0.70 -2.07 2.72
H 3.05 -1.56 -1.18
SMILES: CC(=O)CCNC(=O)Cc1ccc(Cl)cc1